# Computed conformers (isolated molecules, atoms numbered as in the SMILES, hydrogens last, ±0.1 kcal/mol)

## COC[C@@H](O)[C@H](C)O

conformer	shape	ΔE (kcal/mol)
1	C1-O2-C3-C4 -174°; O2-C3-C4-O5 53°; C3-C4-O5-H15 -41°; C3-C4-C6-C7 57°; C4-C6-O8-H20 -48°; hydrogen bond O5-H···O2 2.14 Å; hydrogen bond O8-H···O5 2.22 Å	0.00
2	C1-O2-C3-C4 174°; O2-C3-C4-O5 -73°; C3-C4-O5-H15 90°; C3-C4-C6-C7 51°; C4-C6-O8-H20 59°; hydrogen bond O5-H···O8 2.15 Å; hydrogen bond O8-H···O2 1.98 Å	0.12
3	C1-O2-C3-C4 77°; O2-C3-C4-O5 46°; C3-C4-O5-H15 -29°; C3-C4-C6-C7 58°; C4-C6-O8-H20 -49°; hydrogen bond O5-H···O2 2.10 Å; hydrogen bond O8-H···O5 2.23 Å	1.18
4	C1-O2-C3-C4 -175°; O2-C3-C4-O5 63°; C3-C4-O5-H15 -54°; C3-C4-C6-C7 -56°; C4-C6-O8-H20 48°; hydrogen bond O8-H···O5 2.22 Å	1.36
5	C1-O2-C3-C4 -177°; O2-C3-C4-O5 55°; C3-C4-O5-H15 -42°; C3-C4-C6-C7 179°; C4-C6-O8-H20 171°; hydrogen bond O5-H···O2 2.17 Å	1.67

## CC(=O)N[C@@H]1CCC=C[C@H]1S(C)(=O)=O

conformer	shape	ΔE (kcal/mol)
1	C1-C2-N4-C5 -165°; C2-N4-C5-C6 -133°; C9-C10-S11-C12 71°	0.00
2	C1-C2-N4-C5 -180°; C2-N4-C5-C6 -163°; C9-C10-S11-C12 -157°	0.34
3	C1-C2-N4-C5 168°; C2-N4-C5-C6 66°; C9-C10-S11-C12 52°	1.85
4	C1-C2-N4-C5 167°; C2-N4-C5-C6 68°; C9-C10-S11-C12 -65°	2.32
5	C1-C2-N4-C5 -172°; C2-N4-C5-C6 -74°; C9-C10-S11-C12 -53°; hydrogen bond N4-H···O13 2.10 Å	2.83

## COC(=O)c1ccc(O)cn1

conformer	shape	ΔE (kcal/mol)
1	C1-O2-C3-O4 0°; O2-C3-C5-C6 -180°; C7-C8-O9-H17 -180°	0.00
2	C1-O2-C3-O4 0°; O2-C3-C5-C6 -180°; C7-C8-O9-H17 0°	0.40
3	C1-O2-C3-O4 0°; O2-C3-C5-C6 -1°; C7-C8-O9-H17 -180°	1.24
4	C1-O2-C3-O4 0°; O2-C3-C5-C6 0°; C7-C8-O9-H17 -1°	1.77
5	C1-O2-C3-O4 164°; O2-C3-C5-C6 153°; C7-C8-O9-H17 179°	7.70

## CO[C@@H]1C(=O)N[C@@H]1C=O

conformer	shape	ΔE (kcal/mol)
1	C1-O2-C3-C4 -76°; N6-C7-C8-O9 12°	0.00
2	C1-O2-C3-C4 -79°; N6-C7-C8-O9 147°	0.50
3	C1-O2-C3-C4 -172°; N6-C7-C8-O9 159°	1.04

## CO[C@@H]1C(=O)N[C@H]1C=O

conformer	shape	ΔE (kcal/mol)
1	C1-O2-C3-C4 -78°; N6-C7-C8-O9 -6°	0.00
2	C1-O2-C3-C4 38°; N6-C7-C8-O9 -2°	0.25
3	C1-O2-C3-C4 -80°; N6-C7-C8-O9 -146°	0.58
4	C1-O2-C3-C4 178°; N6-C7-C8-O9 -156°	1.09

## CC#CC[P@@H]C=O

conformer	shape	ΔE (kcal/mol)
1	C3-C4-P5-C6 -166°; C4-P5-C6-O7 -26°	0.00
2	C3-C4-P5-C6 -64°; C4-P5-C6-O7 -34°	0.01
3	C3-C4-P5-C6 -50°; C4-P5-C6-O7 145°	0.71
4	C3-C4-P5-C6 70°; C4-P5-C6-O7 148°	1.20
5	C3-C4-P5-C6 -163°; C4-P5-C6-O7 144°	2.06